# Effects of one substituent, calculated (gas phase, 298.15 K, machine-learned potential, ±0.5 kcal/mol)

## Bond dissociation enthalpy

| substituent | molecule | product | bond dissociation enthalpy (kcal/mol) |
| --- | --- | --- | --- |
| acetyl | CC(=O)c1ccc2c(N)c[nH]c2c1 | CC(=O)c1[c]cc2c(N)c[nH]c2c1 + [H] | 112.3 |
| isopropyl | CC(C)c1ccc2c(N)c[nH]c2c1 | CC(C)c1[c]cc2c(N)c[nH]c2c1 + [H] | 112.4 |
| cyclopropyl | Nc1c[nH]c2cc(C3CC3)ccc12 | Nc1c[nH]c2cc(C3CC3)[c]cc12 + [H] | 112.5 |
| methylthio | CSc1ccc2c(N)c[nH]c2c1 | CSc1[c]cc2c(N)c[nH]c2c1 + [H] | 112.7 |
| phenyl | Nc1c[nH]c2cc(-c3ccccc3)ccc12 | Nc1c[nH]c2cc(-c3ccccc3)[c]cc12 + [H] | 112.9 |
| methyl | Cc1ccc2c(N)c[nH]c2c1 | Cc1[c]cc2c(N)c[nH]c2c1 + [H] | 113.0 |
| benzyl | Nc1c[nH]c2cc(Cc3ccccc3)ccc12 | Nc1c[nH]c2cc(Cc3ccccc3)[c]cc12 + [H] | 113.0 |
| H | Nc1c[nH]c2ccccc12 | Nc1c[nH]c2cc[c]cc12 + [H] | 113.1 |
| hydroxymethyl | Nc1c[nH]c2cc(CO)ccc12 | Nc1c[nH]c2cc(CO)[c]cc12 + [H] | 113.2 |
| amino | Nc1ccc2c(N)c[nH]c2c1 | Nc1[c]cc2c(N)c[nH]c2c1 + [H] | 113.6 |
| hydroxy | Nc1c[nH]c2cc(O)ccc12 | Nc1c[nH]c2cc(O)[c]cc12 + [H] | 113.6 |
| formyl | Nc1c[nH]c2cc(C=O)ccc12 | Nc1c[nH]c2cc(C=O)[c]cc12 + [H] | 113.8 |
| carboxy | Nc1c[nH]c2cc(C(=O)O)ccc12 | Nc1c[nH]c2cc(C(=O)O)[c]cc12 + [H] | 114.2 |
| bromo | Nc1c[nH]c2cc(Br)ccc12 | Nc1c[nH]c2cc(Br)[c]cc12 + [H] | 114.4 |
| methylsulfonyl | CS(=O)(=O)c1ccc2c(N)c[nH]c2c1 | CS(=O)(=O)c1[c]cc2c(N)c[nH]c2c1 + [H] | 114.7 |
| chloro | Nc1c[nH]c2cc(Cl)ccc12 | Nc1c[nH]c2cc(Cl)[c]cc12 + [H] | 114.8 |
| cyano | N#Cc1ccc2c(N)c[nH]c2c1 | N#Cc1[c]cc2c(N)c[nH]c2c1 + [H] | 114.9 |
| acetoxy | CC(=O)Oc1ccc2c(N)c[nH]c2c1 | CC(=O)Oc1[c]cc2c(N)c[nH]c2c1 + [H] | 115.0 |
| fluoro | Nc1c[nH]c2cc(F)ccc12 | Nc1c[nH]c2cc(F)[c]cc12 + [H] | 115.5 |
| nitro | Nc1c[nH]c2cc([N+](=O)[O-])ccc12 | Nc1c[nH]c2cc([N+](=O)[O-])[c]cc12 + [H] | 115.8 |

| substituent | molecule | product | bond dissociation enthalpy (kcal/mol) |
| --- | --- | --- | --- |
| vinyl | C=CCC(CC=O)B(O)O | C=C[CH]C(CC=O)B(O)O + [H] | 83.5 |
| 4-(trifluoromethyl)phenyl | O=CCC(Cc1ccc(C(F)(F)F)cc1)B(O)O | O=CCC([CH]c1ccc(C(F)(F)F)cc1)B(O)O + [H] | 86.5 |
| dimethylphosphino | CP(C)CC(CC=O)B(O)O | CP(C)[CH]C(CC=O)B(O)O + [H] | 94.6 |
| hydroxymethyl | O=CCC(CCO)B(O)O | O=CCC([CH]CO)B(O)O + [H] | 97.4 |
| acetoxy | CC(=O)OCC(CC=O)B(O)O | CC(=O)O[CH]C(CC=O)B(O)O + [H] | 97.5 |
| carboxymethyl | O=CCC(CCC(=O)O)B(O)O | O=CCC([CH]CC(=O)O)B(O)O + [H] | 98.5 |
| H | CC(CC=O)B(O)O | [CH2]C(CC=O)B(O)O + [H] | 99.9 |
| aminomethyl | NCCC(CC=O)B(O)O | NC[CH]C(CC=O)B(O)O + [H] | 100.1 |

## Deprotonation enthalpy

| substituent | molecule | product | deprotonation enthalpy (kcal/mol) |
| --- | --- | --- | --- |
| carboxy | O=C(O)CC(=O)Br | O=C(O)[CH-]C(=O)Br | 318.0 |
| formyl | O=CCC(=O)Br | O=C[CH-]C(=O)Br | 318.6 |
| acetyl | CC(=O)CC(=O)Br | CC(=O)[CH-]C(=O)Br | 322.1 |
| 4-pyridyl | O=C(Br)Cc1ccncc1 | O=C(Br)[CH-]c1ccncc1 | 324.5 |
| methylsulfinyl | CS(=O)CC(=O)Br | CS(=O)[CH-]C(=O)Br | 327.2 |
| 4-chlorophenyl | O=C(Br)Cc1ccc(Cl)cc1 | O=C(Br)[CH-]c1ccc(Cl)cc1 | 328.1 |
| carboxymethyl | O=C(O)CCC(=O)Br | O=C(Br)[CH-]CC(=O)O | 333.1 |
| propynyl | CC#CCC(=O)Br | CC#C[CH-]C(=O)Br | 334.5 |
| bromo | O=C(Br)CBr | O=C(Br)[CH-]Br | 334.6 |
| cyanomethyl | N#CCCC(=O)Br | N#CC[CH-]C(=O)Br | 335.3 |
| dimethylphosphino | CP(C)CC(=O)Br | CP(C)[CH-]C(=O)Br | 335.6 |
| acetamido | CC(=O)NCC(=O)Br | CC(=O)N[CH-]C(=O)Br | 335.8 |
| methylthio | CSCC(=O)Br | CS[CH-]C(=O)Br | 335.8 |
| oxiranyl | O=C(Br)CC1CO1 | O=C(Br)[CH-]C1CO1 | 337.6 |
| 2-hydroxyethyl | O=C(Br)CCCO | O=C(Br)[CH-]CCO | 340.5 |
| acetoxy | CC(=O)OCC(=O)Br | CC(=O)O[CH-]C(=O)Br | 341.1 |
| propargyl | C#CCCC(=O)Br | C#CC[CH-]C(=O)Br | 343.2 |
| dimethylamino | CN(C)CC(=O)Br | CN(C)[CH-]C(=O)Br | 345.6 |
| hydroxy | O=C(Br)CO | O=C(Br)[CH-]O | 346.2 |
| amino | NCC(=O)Br | N[CH-]C(=O)Br | 347.0 |